**Calculated bond dissociation enthalpies of CC(C)c1noc2c1OCC2(C#N)S(=O)(=O)NC1(CN)CCN1 (gas phase, 298.15 K, some bonds left out, machine-learned potential, ±3 kJ/mol)**

bond: radicals formed; bond dissociation enthalpy (kJ/mol)
C-C: C[CH]C + N#CC1(S(=O)(=O)NC2(CN)CCN2)COc2[c]noc21; 459.7
N-H: CC(C)c1noc2c1OCC2(C#N)S(=O)(=O)[N]C1(CN)CCN1 + [H]; 441.4
C-H: [CH2]C(C)c1noc2c1OCC2(C#N)S(=O)(=O)NC1(CN)CCN1 + [H]; 429.8
N-H: CC(C)c1noc2c1OCC2(C#N)S(=O)(=O)NC1(C[NH])CCN1 + [H]; 429.7
C-H: CC(C)c1noc2c1OCC2(C#N)S(=O)(=O)NC1(CN)[CH]CN1 + [H]; 429.3
N-H: CC(C)c1noc2c1OCC2(C#N)S(=O)(=O)NC1(CN)CC[N]1 + [H]; 406.3
C-C: CC(C)c1noc2c1OC[C]2S(=O)(=O)NC1(CN)CCN1 + [C]#N; 405.2
C-N: CC(C)c1noc2c1OCC2(C#N)S([NH])(=O)=O + NC[C]1CCN1; 403.6
C-H: CC(C)c1noc2c1OCC2(C#N)S(=O)(=O)NC1(CN)C[CH]N1 + [H]; 402.6
C-H: CC(C)c1noc2c1O[CH]C2(C#N)S(=O)(=O)NC1(CN)CCN1 + [H]; 394.1
C-H: CC(C)c1noc2c1OCC2(C#N)S(=O)(=O)NC1([CH]N)CCN1 + [H]; 384.8
C-N: [CH2]C1(NS(=O)(=O)C2(C#N)COc3c(C(C)C)noc32)CCN1 + [NH2]; 368.8
C-H: C[C](C)c1noc2c1OCC2(C#N)S(=O)(=O)NC1(CN)CCN1 + [H]; 362.4
C-C: CC(C)c1noc2c1OCC2(C#N)S(=O)(=O)N[C]1CCN1 + [CH2]N; 334.1
C-C: [CH3] + C[CH]c1noc2c1OCC2(C#N)S(=O)(=O)NC1(CN)CCN1; 333.9
C-S: CC(C)c1noc2c1OC[C]2C#N + NCC1(N[S](=O)=O)CCN1; 194.9